Conformers of CO[C@H]1CC[C@]2(NC(=O)N[C@@H]3CN[C@H](N)C3)[C@@H](CC[C@@H]2NO)C1 (computed, isolated molecules, atoms numbered as in the SMILES, hydrogens last, from a machine-learned potential, ±0.4 kJ/mol):

conformer	shape	ΔE (kJ/mol)
1	C1-O2-C3-C4 173°; C5-C6-N7-C8 73°; C6-N7-C8-O9 172°; N7-C8-N10-C11 171°; C8-N10-C11-C12 -68°; hydrogen bond N10-H···O22 1.88 Å; hydrogen bond O22-H···N15 1.87 Å	0.0
2	C1-O2-C3-C4 166°; C5-C6-N7-C8 68°; C6-N7-C8-O9 -9°; N7-C8-N10-C11 166°; C8-N10-C11-C12 -79°; O2 on C3 equatorial; N7 on C6 equatorial; C20 on C6 axial; C18 on C17 equatorial	21.5
3	C1-O2-C3-C4 -59°; C5-C6-N7-C8 54°; C6-N7-C8-O9 -163°; N7-C8-N10-C11 175°; C8-N10-C11-C12 -78°; O2 on C3 equatorial; N7 on C6 equatorial; C20 on C6 axial; C18 on C17 equatorial; hydrogen bond N10-H···O22 2.16 Å	27.6
4	C1-O2-C3-C4 70°; C5-C6-N7-C8 65°; C6-N7-C8-O9 -9°; N7-C8-N10-C11 170°; C8-N10-C11-C12 -73°; O2 on C3 equatorial; N7 on C6 equatorial; C20 on C6 axial; C18 on C17 equatorial	35.6
5	C1-O2-C3-C4 74°; C5-C6-N7-C8 -65°; C6-N7-C8-O9 4°; N7-C8-N10-C11 -14°; C8-N10-C11-C12 -67°	36.9